# Enthalpies of isomers (calculated, gas phase, 298.15 K)

## C16H22N4O2 (±1.3 kJ/mol)

| isomer | ΔH relative to the lowest isomer listed (kJ/mol) |
| --- | --- |
| C(=C/[C@@]12CCN[C@H]1OC[C@@H]1NCC[C@H]12)/[C@@H]1COc2nc[nH]c21 | 36 |
| C(=C/[C@@]12CCN[C@@H]1OC[C@@H]1NCC[C@@H]12)/[C@@H]1COc2nc[nH]c21 | 0 |
| C(=C/[C@@]12CCN[C@H]1OC[C@H]1NCC[C@H]12)/[C@H]1COc2nc[nH]c21 | 33 |
| C(=C/[C@@]12CCN[C@H]1OC[C@@H]1NCC[C@@H]12)/[C@@H]1COc2nc[nH]c21 | 21 |

## C8H8F3NO2Si (±3 kJ/mol)

| isomer | ΔH relative to the lowest isomer listed (kJ/mol) |
| --- | --- |
| O=[N+]([O-])C[SiH2]c1ccc(C(F)(F)F)cc1 | 363 |
| O=C(O)N([SiH3])c1ccc(C(F)(F)F)cc1 | 0 |

## C7H10F2S (±1.9 kJ/mol)

| isomer | ΔH relative to the lowest isomer listed (kJ/mol) |
| --- | --- |
| FC(F)[C@@H]1SC[C@H]2CC[C@H]21 | 28 |
| CS[C@@H]1CCC=C1C(F)F | 23 |
| FC(F)[C@@H]1C=CCC[C@H]1S | 0 |
| CSC1=CCC[C@@H]1C(F)F | 9 |

## C5H5NO2 (±1.5 kJ/mol)

| isomer | ΔH relative to the lowest isomer listed (kJ/mol) |
| --- | --- |
| N#C[C@@H]1CCOC1=O | 69 |
| N#CC[C@@H]1COC1=O | 118 |
| CC(=O)c1cocn1 | 93 |
| C=COC(=O)CC#N | 128 |
| O=C(O)c1cc[nH]c1 | 0 |

## C8H15NOS (±0.9 kJ/mol)

| isomer | ΔH relative to the lowest isomer listed (kJ/mol) |
| --- | --- |
| O/N=C/[C@@H]1CCCCSCC1 | 0 |
| O/N=C\[C@@H]1CCCCSCC1 | 0 |

## C9H15B2N3O6S (±1.3 kJ/mol)

| isomer | ΔH relative to the lowest isomer listed (kJ/mol) |
| --- | --- |
| C#C[C@@]1(B(O)OB(O)O)CC[C@@H](N)N[C@]1(C#C)S(N)(=O)=O | 24 |
| C#C[C@@]1(B(O)OB(O)O)CC[C@@H](N)N[C@@]1(C#C)S(N)(=O)=O | 8 |
| C#C[C@@]1(B(O)OB(O)O)CC[C@H](N)N[C@]1(C#C)S(N)(=O)=O | 0 |
| C#C[C@@]1(B(O)OB(O)O)CC[C@H](N)N[C@@]1(C#C)S(N)(=O)=O | 10 |

## C14H16O2 (±1.1 kJ/mol)

| isomer | ΔH relative to the lowest isomer listed (kJ/mol) |
| --- | --- |
| C=C[C@@H](CC(C)=O)O/C=C/c1ccccc1 | 4 |
| C=C[C@@H](CC(C)=O)O/C=C\c1ccccc1 | 0 |

## C6H8F3NO (±0.9 kJ/mol)

| isomer | ΔH relative to the lowest isomer listed (kJ/mol) |
| --- | --- |
| O=C[C@@H]1CC[C@H](C(F)(F)F)N1 | 6 |
| O=C[C@@H]1CC[C@@H](C(F)(F)F)N1 | 0 |